Calculated enthalpies of isomers (gas phase, 298.15 K, ±0.015 eV)

C6H14BF2NO4SSi:

{"isomer": "C[Si](C)(COB(O)O)[C@@]1(NO)S[C@H]1C(F)F", "enthalpy_above_the_lowest_of_these_ev": 0.320}
{"isomer": "C[Si](C)(COB(O)O)[C@@]1(NO)S[C@@H]1C(F)F", "enthalpy_above_the_lowest_of_these_ev": 0.000}

C8H16BrN:

{"isomer": "CC(C)[C@@H]1CCC[C@@H](Br)N1", "enthalpy_above_the_lowest_of_these_ev": 0.000}
{"isomer": "CC(C)[C@@H]1C[C@H](Br)CCN1", "enthalpy_above_the_lowest_of_these_ev": 0.241}
{"isomer": "CC(C)C1CCN(Br)CC1", "enthalpy_above_the_lowest_of_these_ev": 1.140}
{"isomer": "CN(/C=C/Br)CC(C)(C)C", "enthalpy_above_the_lowest_of_these_ev": 1.263}
{"isomer": "NC[C@@H](Br)CCC1CCC1", "enthalpy_above_the_lowest_of_these_ev": 1.195}
{"isomer": "CC(C)N1CCC(Br)CC1", "enthalpy_above_the_lowest_of_these_ev": 0.466}
{"isomer": "CC(C)(C)N1CC[C@@H](Br)C1", "enthalpy_above_the_lowest_of_these_ev": 0.650}
{"isomer": "CC(C)(C)[C@@H]1CCN(Br)C1", "enthalpy_above_the_lowest_of_these_ev": 1.277}